Enthalpies of isomers (calculated, isolated molecules, 298.15 K):

C9H15NO (±0.9 kJ/mol):

isomer	ΔH relative to the lowest isomer listed (kJ/mol)
C=C(C)/C=C/OCC(=C)CN	0
C=C(C)/C=C\OCC(=C)CN	8

C15H28BF2NO4 (±1.4 kJ/mol):

isomer	ΔH relative to the lowest isomer listed (kJ/mol)
OB(O)OCC[C@@H]1CCN[C@@H]1CCC[C@H]1C[C@@H](C(F)F)CCO1	0
OB(O)OCC[C@@H]1CCN[C@@H]1CCC[C@@H]1C[C@@H](C(F)F)CCO1	16

C9H13NO3 (±1 kJ/mol):

isomer	ΔH relative to the lowest isomer listed (kJ/mol)
COC/C(=N\Cc1ccco1)OC	0
COC/C(=N/Cc1ccco1)OC	11

C10H12O2S2 (±3 kJ/mol):

isomer	ΔH relative to the lowest isomer listed (kJ/mol)
O=S(=O)(c1ccccc1)[C@@H]1CCCS1	0
CS(=O)(=O)c1cc(S)cc(C2CC2)c1	84

C10H14BFO5 (±1.1 kJ/mol):

isomer	ΔH relative to the lowest isomer listed (kJ/mol)
O=C[C@@]1(C(=O)O)[C@@H](B(O)O)C[C@@H]2CC[C@@H]2[C@@H]1F	0
O=C[C@@]1(C(=O)O)[C@@H](B(O)O)C[C@H]2CC[C@@H]2[C@H]1F	17
O=C[C@@]1(C(=O)O)[C@H](B(O)O)C[C@@H]2CC[C@H]2[C@@H]1F	19
O=C[C@@]1(C(=O)O)[C@@H](B(O)O)C[C@@H]2CC[C@H]2[C@@H]1F	32

C12H16OS (±3 kJ/mol):

isomer	ΔH relative to the lowest isomer listed (kJ/mol)
S[C@@H]1CCC[C@@H](Cc2ccccc2)O1	0
CC(=O)C[C@@H]1CC[C@H](c2cccs2)C1	3
CS[C@@H](CC=O)Cc1ccc(C)cc1	14
CCCC(=S)OCCc1ccccc1	19
CC(C)(C)c1ccccc1SCC=O	38
c1csc([C@H]2CC[C@H]([C@@H]3CO3)CC2)c1	101